Computed bond strengths (isolated molecules, 298.15 K, some bonds left out, from a machine-learned potential, ±2 kJ/mol)

C#CC(C)=NO

{"bond": "C-C", "radicals_formed": "[C]#C + C[C]=NO", "bond_dissociation_enthalpy_kj_per_mol": 542.9}
{"bond": "C-C", "radicals_formed": "C#C[C]=NO + [CH3]", "bond_dissociation_enthalpy_kj_per_mol": 392.5}
{"bond": "N-O", "radicals_formed": "C#CC(C)=[N] + [OH]", "bond_dissociation_enthalpy_kj_per_mol": 267.9}
{"bond": "C-H", "radicals_formed": "[C]#CC(C)=NO + [H]", "bond_dissociation_enthalpy_kj_per_mol": 551.6}
{"bond": "C-H", "radicals_formed": "C#CC([CH2])=NO + [H]", "bond_dissociation_enthalpy_kj_per_mol": 374.8}
{"bond": "O-H", "radicals_formed": "C#CC(C)=N[O] + [H]", "bond_dissociation_enthalpy_kj_per_mol": 355.0}

Sc1ccc(-c2ccccc2)s1

{"bond": "C-S", "radicals_formed": "[SH] + [c]1ccc(-c2ccccc2)s1", "bond_dissociation_enthalpy_kj_per_mol": 384.8}
{"bond": "C-C", "radicals_formed": "Sc1cc[c]s1 + [c]1ccccc1", "bond_dissociation_enthalpy_kj_per_mol": 513.3}
{"bond": "S-H", "radicals_formed": "[S]c1ccc(-c2ccccc2)s1 + [H]", "bond_dissociation_enthalpy_kj_per_mol": 304.5}
{"bond": "C-H", "radicals_formed": "Sc1[c]cc(-c2ccccc2)s1 + [H]", "bond_dissociation_enthalpy_kj_per_mol": 485.9}
{"bond": "C-H", "radicals_formed": "Sc1c[c]c(-c2ccccc2)s1 + [H]", "bond_dissociation_enthalpy_kj_per_mol": 480.6}
{"bond": "C-H", "radicals_formed": "Sc1ccc(-c2[c]cccc2)s1 + [H]", "bond_dissociation_enthalpy_kj_per_mol": 471.2}
{"bond": "C-H", "radicals_formed": "Sc1ccc(-c2c[c]ccc2)s1 + [H]", "bond_dissociation_enthalpy_kj_per_mol": 471.5}
{"bond": "C-H", "radicals_formed": "Sc1ccc(-c2cc[c]cc2)s1 + [H]", "bond_dissociation_enthalpy_kj_per_mol": 473.2}

C#CC(C)=NC

{"bond": "C-C", "radicals_formed": "[C]#C + C[C]=NC", "bond_dissociation_enthalpy_kj_per_mol": 499.6}
{"bond": "C-C", "radicals_formed": "C#C[C]=NC + [CH3]", "bond_dissociation_enthalpy_kj_per_mol": 351.4}
{"bond": "C-N", "radicals_formed": "C#CC(C)=[N] + [CH3]", "bond_dissociation_enthalpy_kj_per_mol": 307.8}
{"bond": "C-H", "radicals_formed": "C#CC([CH2])=NC + [H]", "bond_dissociation_enthalpy_kj_per_mol": 371.0}
{"bond": "C-H", "radicals_formed": "C#CC(C)=N[CH2] + [H]", "bond_dissociation_enthalpy_kj_per_mol": 339.9}

N#CCc1ccccc1

{"bond": "C-C", "radicals_formed": "[C]#N + [CH2]c1ccccc1", "bond_dissociation_enthalpy_kj_per_mol": 448.0}
{"bond": "C-C", "radicals_formed": "[CH2]C#N + [c]1ccccc1", "bond_dissociation_enthalpy_kj_per_mol": 395.8}
{"bond": "C-H", "radicals_formed": "N#C[CH]c1ccccc1 + [H]", "bond_dissociation_enthalpy_kj_per_mol": 341.8}
{"bond": "C-H", "radicals_formed": "N#CCc1[c]cccc1 + [H]", "bond_dissociation_enthalpy_kj_per_mol": 473.1}
{"bond": "C-H", "radicals_formed": "N#CCc1c[c]ccc1 + [H]", "bond_dissociation_enthalpy_kj_per_mol": 469.8}
{"bond": "C-H", "radicals_formed": "N#CCc1cc[c]cc1 + [H]", "bond_dissociation_enthalpy_kj_per_mol": 470.9}

COc1cc(C(C)(CS)C(O)c2ccccc2)nnc1NO

{"bond": "C-O", "radicals_formed": "[CH3] + CC(CS)(c1cc([O])c(NO)nn1)C(O)c1ccccc1", "bond_dissociation_enthalpy_kj_per_mol": 255.5}
{"bond": "C-O", "radicals_formed": "C[O] + CC(CS)(c1c[c]c(NO)nn1)C(O)c1ccccc1", "bond_dissociation_enthalpy_kj_per_mol": 435.2}
{"bond": "C-C", "radicals_formed": "COc1c[c]nnc1NO + C[C](CS)C(O)c1ccccc1", "bond_dissociation_enthalpy_kj_per_mol": 415.6}
{"bond": "C-C", "radicals_formed": "COc1cc([C](CS)C(O)c2ccccc2)nnc1NO + [CH3]", "bond_dissociation_enthalpy_kj_per_mol": 330.8}
{"bond": "C-C", "radicals_formed": "COc1cc([C](C)C(O)c2ccccc2)nnc1NO + [CH2]S", "bond_dissociation_enthalpy_kj_per_mol": 304.3}
{"bond": "C-S", "radicals_formed": "[CH2]C(C)(c1cc(OC)c(NO)nn1)C(O)c1ccccc1 + [SH]", "bond_dissociation_enthalpy_kj_per_mol": 317.1}
{"bond": "C-C", "radicals_formed": "COc1cc([C](C)CS)nnc1NO + O[CH]c1ccccc1", "bond_dissociation_enthalpy_kj_per_mol": 269.5}
{"bond": "C-O", "radicals_formed": "COc1cc(C(C)([CH]c2ccccc2)CS)nnc1NO + [OH]", "bond_dissociation_enthalpy_kj_per_mol": 372.6}
{"bond": "C-C", "radicals_formed": "COc1cc(C(C)([CH]O)CS)nnc1NO + [c]1ccccc1", "bond_dissociation_enthalpy_kj_per_mol": 408.0}
{"bond": "C-N", "radicals_formed": "COc1[c]nnc(C(C)(CS)C(O)c2ccccc2)c1 + [NH]O", "bond_dissociation_enthalpy_kj_per_mol": 354.5}
{"bond": "N-O", "radicals_formed": "COc1cc(C(C)(CS)C(O)c2ccccc2)nnc1[NH] + [OH]", "bond_dissociation_enthalpy_kj_per_mol": 233.3}
{"bond": "C-H", "radicals_formed": "[CH2]Oc1cc(C(C)(CS)C(O)c2ccccc2)nnc1NO + [H]", "bond_dissociation_enthalpy_kj_per_mol": 416.1}
{"bond": "C-H", "radicals_formed": "COc1[c]c(C(C)(CS)C(O)c2ccccc2)nnc1NO + [H]", "bond_dissociation_enthalpy_kj_per_mol": 470.8}
{"bond": "C-H", "radicals_formed": "[CH2]C(CS)(c1cc(OC)c(NO)nn1)C(O)c1ccccc1 + [H]", "bond_dissociation_enthalpy_kj_per_mol": 429.3}
{"bond": "C-H", "radicals_formed": "COc1cc(C(C)([CH]S)C(O)c2ccccc2)nnc1NO + [H]", "bond_dissociation_enthalpy_kj_per_mol": 397.0}
{"bond": "S-H", "radicals_formed": "COc1cc(C(C)(C[S])C(O)c2ccccc2)nnc1NO + [H]", "bond_dissociation_enthalpy_kj_per_mol": 361.0}
{"bond": "C-H", "radicals_formed": "COc1cc(C(C)(CS)[C](O)c2ccccc2)nnc1NO + [H]", "bond_dissociation_enthalpy_kj_per_mol": 372.4}
{"bond": "O-H", "radicals_formed": "COc1cc(C(C)(CS)C([O])c2ccccc2)nnc1NO + [H]", "bond_dissociation_enthalpy_kj_per_mol": 448.0}
{"bond": "C-H", "radicals_formed": "COc1cc(C(C)(CS)C(O)c2[c]cccc2)nnc1NO + [H]", "bond_dissociation_enthalpy_kj_per_mol": 468.4}
{"bond": "C-H", "radicals_formed": "COc1cc(C(C)(CS)C(O)c2c[c]ccc2)nnc1NO + [H]", "bond_dissociation_enthalpy_kj_per_mol": 470.5}
{"bond": "C-H", "radicals_formed": "COc1cc(C(C)(CS)C(O)c2cc[c]cc2)nnc1NO + [H]", "bond_dissociation_enthalpy_kj_per_mol": 472.2}
{"bond": "N-H", "radicals_formed": "COc1cc(C(C)(CS)C(O)c2ccccc2)nnc1[N]O + [H]", "bond_dissociation_enthalpy_kj_per_mol": 326.6}
{"bond": "O-H", "radicals_formed": "COc1cc(C(C)(CS)C(O)c2ccccc2)nnc1N[O] + [H]", "bond_dissociation_enthalpy_kj_per_mol": 324.5}

C#Cc1nc(Br)c[nH]1

{"bond": "C-C", "radicals_formed": "[C]#C + Brc1c[nH][c]n1", "bond_dissociation_enthalpy_kj_per_mol": 600.0}
{"bond": "C-Br", "radicals_formed": "C#Cc1n[c]c[nH]1 + [Br]", "bond_dissociation_enthalpy_kj_per_mol": 354.5}
{"bond": "C-H", "radicals_formed": "[C]#Cc1nc(Br)c[nH]1 + [H]", "bond_dissociation_enthalpy_kj_per_mol": 535.2}
{"bond": "C-H", "radicals_formed": "C#Cc1nc(Br)[c][nH]1 + [H]", "bond_dissociation_enthalpy_kj_per_mol": 510.3}
{"bond": "N-H", "radicals_formed": "C#CC1=NC(Br)=C[N]1 + [H]", "bond_dissociation_enthalpy_kj_per_mol": 379.2}

O=C1OC(Br)CC1F

{"bond": "C-Br", "radicals_formed": "O=C1O[CH]CC1F + [Br]", "bond_dissociation_enthalpy_kj_per_mol": 285.0}
{"bond": "C-F", "radicals_formed": "O=C1[CH]CC(Br)O1 + [F]", "bond_dissociation_enthalpy_kj_per_mol": 430.5}
{"bond": "C-H", "radicals_formed": "O=C1O[C](Br)CC1F + [H]", "bond_dissociation_enthalpy_kj_per_mol": 411.8}
{"bond": "C-H", "radicals_formed": "O=C1OC(Br)[CH]C1F + [H]", "bond_dissociation_enthalpy_kj_per_mol": 416.5}
{"bond": "C-H", "radicals_formed": "O=C1OC(Br)C[C]1F + [H]", "bond_dissociation_enthalpy_kj_per_mol": 392.8}

CC(=O)OCOC(=O)CC(=O)O

{"bond": "C-C", "radicals_formed": "[CH3] + O=[C]OCOC(=O)CC(=O)O", "bond_dissociation_enthalpy_kj_per_mol": 403.8}
{"bond": "C-O", "radicals_formed": "C[C]=O + [O]COC(=O)CC(=O)O", "bond_dissociation_enthalpy_kj_per_mol": 407.2}
{"bond": "C-O", "radicals_formed": "CC([O])=O + [CH2]OC(=O)CC(=O)O", "bond_dissociation_enthalpy_kj_per_mol": 380.3}
{"bond": "C-O", "radicals_formed": "[CH2]OC(C)=O + [O]C(=O)CC(=O)O", "bond_dissociation_enthalpy_kj_per_mol": 386.9}
{"bond": "C-O", "radicals_formed": "CC(=O)OC[O] + O=[C]CC(=O)O", "bond_dissociation_enthalpy_kj_per_mol": 408.5}
{"bond": "C-C", "radicals_formed": "CC(=O)OCO[C]=O + [CH2]C(=O)O", "bond_dissociation_enthalpy_kj_per_mol": 368.1}
{"bond": "C-C", "radicals_formed": "[CH2]C(=O)OCOC(C)=O + O=[C]O", "bond_dissociation_enthalpy_kj_per_mol": 363.9}
{"bond": "C-O", "radicals_formed": "CC(=O)OCOC(=O)C[C]=O + [OH]", "bond_dissociation_enthalpy_kj_per_mol": 458.4}
{"bond": "C-H", "radicals_formed": "[CH2]C(=O)OCOC(=O)CC(=O)O + [H]", "bond_dissociation_enthalpy_kj_per_mol": 414.8}
{"bond": "C-H", "radicals_formed": "CC(=O)O[CH]OC(=O)CC(=O)O + [H]", "bond_dissociation_enthalpy_kj_per_mol": 427.9}
{"bond": "C-H", "radicals_formed": "CC(=O)OCOC(=O)[CH]C(=O)O + [H]", "bond_dissociation_enthalpy_kj_per_mol": 393.9}
{"bond": "O-H", "radicals_formed": "CC(=O)OCOC(=O)CC([O])=O + [H]", "bond_dissociation_enthalpy_kj_per_mol": 465.1}